Calculated reaction thermochemistry (isolated molecules, 298.15 K, ±2 kJ/mol)

reaction: type; reaction enthalpy (kJ/mol); Gibbs energy of reaction (kJ/mol)
O=C(C=CCS)CBr + bromine, BrBr -> O=C(CBr)C(Br)C(Br)CS: addition of bromine to the C=C bond; -105; -53
O=C(C=CCS)CBr + hydrogen bromide, Br -> O=C(CBr)C(Br)CCS: addition of hydrogen bromide to the C=C bond; -57; -12
O=C(C=CCS)CBr + ammonia, N -> NCC(=O)C=CCS + hydrogen bromide, Br: exchange of bromine for amino; 8; 8
O=C(C=CCS)CBr + hydrogen chloride, Cl -> O=C(C=CCS)CCl + hydrogen bromide, Br: exchange of bromine for chlorine; 11; 9